# Computed effects of one substituent (gas phase, 298.15 K, machine-learned potential, ±2 kJ/mol)

## Bond dissociation enthalpy

substituent: molecule; product; bond dissociation enthalpy (kJ/mol)
- 4-methylphenyl: Cc1ccc(CO[SiH3])cc1; [CH2]c1ccc(C)cc1 + [O][SiH3]; 348.4
- dihydroxyboryl: OB(O)CO[SiH3]; [CH2]B(O)O + [O][SiH3]; 383.6
- cyclobutyl: [SiH3]OCC1CCC1; [O][SiH3] + [CH2]C1CCC1; 401.2
- fluoromethyl: FCCO[SiH3]; [CH2]CF + [O][SiH3]; 404.6
- ethyl: CCCO[SiH3]; [CH2]CC + [O][SiH3]; 404.7
- cyanomethyl: N#CCCO[SiH3]; [CH2]CC#N + [O][SiH3]; 405.5
- aminomethyl: NCCO[SiH3]; [CH2]CN + [O][SiH3]; 409.1
- methoxy: COCO[SiH3]; [CH2]OC + [O][SiH3]; 415.8

## Deprotonation enthalpy

substituent: molecule; product; deprotonation enthalpy (kJ/mol)
- acetamido: CC(=O)NCC(=O)OC(=O)CC(N)=O; CC(=O)NCC(=O)OC(=O)[CH-]C(N)=O; 1358.0
- trifluoromethoxy: NC(=O)CC(=O)OC(=O)COC(F)(F)F; NC(=O)[CH-]C(=O)OC(=O)COC(F)(F)F; 1366.4
- acetoxy: CC(=O)OCC(=O)OC(=O)CC(N)=O; CC(=O)OCC(=O)OC(=O)[CH-]C(N)=O; 1372.0
- fluoromethyl: NC(=O)CC(=O)OC(=O)CCF; NC(=O)[CH-]C(=O)OC(=O)CCF; 1374.8
- H: CC(=O)OC(=O)CC(N)=O; CC(=O)OC(=O)[CH-]C(N)=O; 1379.1
- isopropyl: CC(C)CC(=O)OC(=O)CC(N)=O; CC(C)CC(=O)OC(=O)[CH-]C(N)=O; 1393.4

## Proton affinity

substituent: molecule; product; proton affinity (kJ/mol)
- fluoro: Fc1coc(Cc2ccccc2)n1; Fc1coc(Cc2ccccc2)[nH+]1; 888.6
- methylsulfonyl: CS(=O)(=O)c1coc(Cc2ccccc2)n1; CS(=O)(=O)c1coc(Cc2ccccc2)[nH+]1; 895.4
- bromo: Brc1coc(Cc2ccccc2)n1; Brc1coc(Cc2ccccc2)[nH+]1; 910.7
- H: c1ccc(Cc2ncco2)cc1; c1ccc(Cc2[nH+]cco2)cc1; 930.7
- amino: Nc1coc(Cc2ccccc2)n1; Nc1coc(Cc2ccccc2)[nH+]1; 937.4
- phenyl: c1ccc(Cc2nc(-c3ccccc3)co2)cc1; c1ccc(Cc2[nH+]c(-c3ccccc3)co2)cc1; 945.3
- cyclopropyl: c1ccc(Cc2nc(C3CC3)co2)cc1; c1ccc(Cc2[nH+]c(C3CC3)co2)cc1; 946.3
- isopropyl: CC(C)c1coc(Cc2ccccc2)n1; CC(C)c1coc(Cc2ccccc2)[nH+]1; 950.5